Calculated enthalpies of homolysis (gas phase, 298.15 K, ±2 kJ/mol)

CC(C)(C)CC=C[N+](=O)[O-]

bond	radicals formed	enthalpy of homolysis (kJ/mol)
C-C	[CH3] (methyl radical) + C[C](C)CC=C[N+](=O)[O-]	366.6
C-C	C[C](C)C (tert-butyl radical) + [CH2]C=C[N+](=O)[O-]	301.0
C-C	[CH2]C(C)(C)C + [CH]=C[N+](=O)[O-]	442.1
C-H	[CH2]C(C)(C)CC=C[N+](=O)[O-] + [H] (hydrogen atom)	429.5
C-H	CC(C)(C)[CH]C=C[N+](=O)[O-] + [H] (hydrogen atom)	350.1
C-H	CC(C)(C)C[C]=C[N+](=O)[O-] + [H] (hydrogen atom)	454.3
C-H	CC(C)(C)CC=[C][N+](=O)[O-] + [H] (hydrogen atom)	489.3
C-N	[CH]=CCC(C)(C)C + O=[N+][O-]	305.0

CC(C)(C)CC=Cc1ccccc1

bond	radicals formed	enthalpy of homolysis (kJ/mol)
C-C	[CH3] (methyl radical) + C[C](C)CC=Cc1ccccc1	366.4
C-C	C[C](C)C (tert-butyl radical) + [CH2]C=Cc1ccccc1	284.4
C-C	[CH2]C(C)(C)C + [CH]=Cc1ccccc1	425.2
C-C	[CH]=CCC(C)(C)C + [c]1ccccc1 (phenyl radical)	488.4
C-H	[CH2]C(C)(C)CC=Cc1ccccc1 + [H] (hydrogen atom)	428.5
C-H	CC(C)(C)[CH]C=Cc1ccccc1 + [H] (hydrogen atom)	352.5
C-H	CC(C)(C)C[C]=Cc1ccccc1 + [H] (hydrogen atom)	448.3
C-H	CC(C)(C)CC=[C]c1ccccc1 + [H] (hydrogen atom)	434.4
C-H	CC(C)(C)CC=Cc1[c]cccc1 + [H] (hydrogen atom)	468.0
C-H	CC(C)(C)CC=Cc1c[c]ccc1 + [H] (hydrogen atom)	470.4
C-H	CC(C)(C)CC=Cc1cc[c]cc1 + [H] (hydrogen atom)	472.7